Conformers, computed (isolated molecules, atoms numbered as in the SMILES, hydrogens last, ±0.4 kJ/mol)

C[C@@H]1C(=O)NC(=O)[C@H]1C(F)F

conformer: shape; ΔE (kJ/mol)
1: C6-C8-C9-F10 -178°; 0.00
2: C6-C8-C9-F10 -72°; 10.43

FC(F)(F)c1cccc2c1[C@@H](CCCc1ccnnn1)CC2

conformer: shape | ΔE (kJ/mol)
1: F1-C2-C5-C6 -117°; C10-C11-C12-C13 -173°; C11-C12-C13-C14 -175°; C12-C13-C14-C15 62°; C13-C14-C15-C16 -126° | 0.00
2: F1-C2-C5-C6 128°; C10-C11-C12-C13 -174°; C11-C12-C13-C14 72°; C12-C13-C14-C15 -75°; C13-C14-C15-C16 129° | 0.13
3: F1-C2-C5-C6 114°; C10-C11-C12-C13 176°; C11-C12-C13-C14 59°; C12-C13-C14-C15 62°; C13-C14-C15-C16 -113° | 0.43
4: F1-C2-C5-C6 97°; C10-C11-C12-C13 58°; C11-C12-C13-C14 -165°; C12-C13-C14-C15 69°; C13-C14-C15-C16 -115° | 1.26
5: F1-C2-C5-C6 122°; C10-C11-C12-C13 -171°; C11-C12-C13-C14 69°; C12-C13-C14-C15 180°; C13-C14-C15-C16 -107° | 3.35

CS[C@@](N)(O)CC(F)F

1: C1-S2-C3-N4 -172°; S2-C3-N4-H13 60°; S2-C3-O5-H15 -56°; S2-C3-C6-C7 -171°; C3-C6-C7-F8 178° | 0.00
2: C1-S2-C3-N4 180°; S2-C3-N4-H13 172°; S2-C3-O5-H15 -51°; S2-C3-C6-C7 51°; C3-C6-C7-F8 150° | 2.51
3: C1-S2-C3-N4 -63°; S2-C3-N4-H13 -47°; S2-C3-O5-H15 -83°; S2-C3-C6-C7 -171°; C3-C6-C7-F8 178° | 2.66
4: C1-S2-C3-N4 -168°; S2-C3-N4-H13 -81°; S2-C3-O5-H15 -149°; S2-C3-C6-C7 53°; C3-C6-C7-F8 65° | 3.18
5: C1-S2-C3-N4 -64°; S2-C3-N4-H13 -172°; S2-C3-O5-H15 -83°; S2-C3-C6-C7 55°; C3-C6-C7-F8 63° | 5.94

CC(=O)[C@@H]1C(=O)NC(=O)[C@@H]1C(C)C

1: C1-C2-C4-C5 -94°; C8-C10-C11-C12 68° | 0.00
2: C1-C2-C4-C5 -10°; C8-C10-C11-C12 -55° | 6.43
3: C1-C2-C4-C5 12°; C8-C10-C11-C12 -48° | 9.61
4: C1-C2-C4-C5 30°; C8-C10-C11-C12 170° | 11.46
5: C1-C2-C4-C5 -114°; C8-C10-C11-C12 -57° | 14.90

CC(=O)[C@@H]1C(=O)NC(=O)[C@H]1C(C)C

1: C1-C2-C4-C5 -75°; C8-C10-C11-C12 -176° | 0.00
2: C1-C2-C4-C5 -75°; C8-C10-C11-C12 -74° | 3.70
3: C1-C2-C4-C5 -75°; C8-C10-C11-C12 -63° | 4.59
4: C1-C2-C4-C5 38°; C8-C10-C11-C12 -176° | 9.92

CC(=O)O/C=C\N(C)CCc1ccccc1

1: C1-C2-O4-C5 -178°; C2-O4-C5-C6 131°; C5-C6-N7-C8 8°; C6-N7-C9-C10 61°; N7-C9-C10-C11 53° | 0.00
2: C1-C2-O4-C5 179°; C2-O4-C5-C6 -177°; C5-C6-N7-C8 174°; C6-N7-C9-C10 61°; N7-C9-C10-C11 57° | 1.26
3: C1-C2-O4-C5 -179°; C2-O4-C5-C6 155°; C5-C6-N7-C8 174°; C6-N7-C9-C10 -129°; N7-C9-C10-C11 76° | 3.31
4: C1-C2-O4-C5 -179°; C2-O4-C5-C6 180°; C5-C6-N7-C8 171°; C6-N7-C9-C10 -94°; N7-C9-C10-C11 -60° | 3.46
5: C1-C2-O4-C5 179°; C2-O4-C5-C6 -177°; C5-C6-N7-C8 12°; C6-N7-C9-C10 -75°; N7-C9-C10-C11 178° | 3.55